Distorted molecules: calculated forces (kJ/mol/nm, ±9) and positions (nm); atoms in the order of the SMILES, hydrogens last

C=CC/C(O)=C\C(=O)Cc1ccncc1

Energy above the relaxed shape: 106.7 kJ/mol

atom Fx Fy Fz x y z
C1 -12 35 2 0.1712 -0.4202 -0.1737
C2 19 -8 -14 0.0940 -0.3168 -0.1401
C3 -12 -20 15 0.1318 -0.1733 -0.1626
C4 -21 80 -5 0.1657 -0.1052 -0.0328
O5 20 -24 32 0.2383 -0.1783 0.0542
C6 24 -82 -46 0.1331 0.0206 0.0032
C7 -198 119 309 0.0581 0.1155 -0.0788
O8 2 14 -79 0.0248 0.0978 -0.1949
C9 -447 -336 1593 0.0170 0.2438 -0.0074
C10 -621 655 -14196 -0.1044 0.2162 0.0933
C11 1026 -318 9248 -0.0992 0.2100 0.2153
C12 -1376 -316 519 -0.2151 0.1818 0.2868
N13 710 88 954 -0.3340 0.1604 0.2303
C14 266 137 -1226 -0.3388 0.1671 0.0968
C15 405 -68 2511 -0.2288 0.1945 0.0166
H16 -2 -6 4 0.2661 -0.4052 -0.2236
H17 0 -12 -2 0.1404 -0.5220 -0.1546
H18 -3 1 -2 -0.0009 -0.3348 -0.0908
H19 9 0 -7 0.2200 -0.1683 -0.2269
H20 2 0 -2 0.0528 -0.1172 -0.2116
H21 -2 -9 2 0.2440 -0.2687 0.0211
H22 7 7 6 0.1644 0.0532 0.1015
H23 -324 -7 207 -0.0050 0.3180 -0.0839
H24 257 43 -150 0.0982 0.2797 0.0557
H25 -11 -23 208 -0.0061 0.2267 0.2678
H26 -36 -7 5 -0.2123 0.1762 0.3949
H27 -65 -19 20 -0.4358 0.1499 0.0520
H28 387 71 93 -0.2389 0.1977 -0.0910

COC(=O)c1ncccc1CC(C)=O

Energy above the relaxed shape: 42.6 kJ/mol

atom Fx Fy Fz x y z
C1 -842 751 -77 -0.2314 -0.2682 -0.1077
O2 -2780 -369 -1740 -0.2106 -0.1254 -0.0927
C3 3514 -725 1432 -0.1160 -0.0869 -0.0185
O4 -472 431 158 -0.0377 -0.1667 0.0336
C5 -1922 457 -689 -0.0922 0.0597 -0.0099
N6 87 -541 -89 -0.1928 0.1334 -0.0639
C7 1033 488 1113 -0.1853 0.2647 -0.0622
C8 653 -237 -717 -0.0770 0.3312 -0.0007
C9 -840 702 440 0.0299 0.2542 0.0470
C10 651 530 153 0.0192 0.1148 0.0488
C11 1403 -139 -562 0.1297 0.0361 0.1079
C12 138 195 404 0.2053 -0.0493 0.0019
C13 -2088 -451 -1335 0.2896 -0.1628 0.0578
O14 -81 20 -93 0.2007 -0.0231 -0.1157
H15 -228 -315 161 -0.1417 -0.3089 -0.1536
H16 393 -245 -201 -0.2551 -0.3080 -0.0089
H17 1030 95 368 -0.3232 -0.2768 -0.1710
H18 -276 -114 -260 -0.2665 0.3235 -0.1010
H19 -112 -304 191 -0.0696 0.4399 -0.0052
H20 -316 -250 -372 0.1154 0.3028 0.0958
H21 -597 -566 -110 0.2069 0.1060 0.1493
H22 -118 -88 452 0.0965 -0.0329 0.1834
H23 698 454 5 0.2145 -0.2404 0.0867
H24 172 -3 72 0.3530 -0.2017 -0.0209
H25 900 224 1297 0.3414 -0.1276 0.1413